Deprotonation enthalpies of C=CCC1C(=O)NC(=O)C1Oc1ccccc1 (computed, isolated molecules, 298.15 K, ±0.6 kcal/mol):

ion formed,atom,deprotonation enthalpy (kcal/mol)
C=CCC1C(=O)[N-]C(=O)C1Oc1ccccc1,N,334.5
C=CC[C-]1C(=O)NC(=O)C1Oc1ccccc1,C,347.6
C=CCC1C(=O)NC(=O)[C-]1Oc1ccccc1,C,351.6